# Acidities, calculated (gas phase, 298.15 K, ±0.5 kcal/mol)

## CNC1CCSCC1C

{"ion_formed": "C[N-]C1CCSCC1C", "atom": "N", "deprotonation_enthalpy_kcal_per_mol": 384.0}

## CNC1CCSc2ccc(OCc3nc[nH]n3)cc21

{"ion_formed": "CNC1CCSc2ccc(OCc3nc[n-]n3)cc21", "atom": "N", "deprotonation_enthalpy_kcal_per_mol": 331.7}
{"ion_formed": "C[N-]C1CCSc2ccc(OCc3nc[nH]n3)cc21", "atom": "N", "deprotonation_enthalpy_kcal_per_mol": 378.1}

## CNC1CNC(Cl)C1O

{"ion_formed": "CNC1CNC(Cl)C1[O-]", "atom": "O", "deprotonation_enthalpy_kcal_per_mol": 359.1}
{"ion_formed": "C[N-]C1CNC(Cl)C1O", "atom": "N", "deprotonation_enthalpy_kcal_per_mol": 369.9}

## CNC1CNC1S

{"ion_formed": "CNC1CNC1[S-]", "atom": "S", "deprotonation_enthalpy_kcal_per_mol": 346.4}